Proton affinities of COC(=O)C(O)C(N)=O, computed (gas phase, 298.15 K, from a machine-learned potential, ±2 kJ/mol):

ion formed	atom	proton affinity (kJ/mol)
COC(=O)C(O)C(N)=[OH+]	O	876.8